Calculated conformers (gas phase, atoms numbered as in the SMILES, hydrogens last, from a machine-learned potential, ±0.004 eV):

C=C[C@H](S/C=C\B(O)O)c1ccc(C)cc1

| conformer | shape | ΔE (eV) |
| --- | --- | --- |
| 1 | C1-C2-C3-S4 -107°; C2-C3-S4-C5 -174°; C3-S4-C5-C6 -139°; C5-C6-B7-O8 7°; C6-B7-O8-H23 -1° | 0.000 |
| 2 | C1-C2-C3-S4 -109°; C2-C3-S4-C5 -174°; C3-S4-C5-C6 -140°; C5-C6-B7-O8 8°; C6-B7-O8-H23 -1° | 0.000 |
| 3 | C1-C2-C3-S4 -111°; C2-C3-S4-C5 -176°; C3-S4-C5-C6 -178°; C5-C6-B7-O8 -179°; C6-B7-O8-H23 0° | 0.116 |
| 4 | C1-C2-C3-S4 -120°; C2-C3-S4-C5 -80°; C3-S4-C5-C6 -145°; C5-C6-B7-O8 11°; C6-B7-O8-H23 -1° | 0.181 |

C=C[C@H](S/C=C/Br)C1CC1

| conformer | shape | ΔE (eV) |
| --- | --- | --- |
| 1 | C1-C2-C3-S4 -113°; C2-C3-S4-C5 59°; C3-S4-C5-C6 138°; C2-C3-C8-C9 -157° | 0.000 |
| 2 | C1-C2-C3-S4 122°; C2-C3-S4-C5 -64°; C3-S4-C5-C6 -138°; C2-C3-C8-C9 -153° | 0.012 |
| 3 | C1-C2-C3-S4 123°; C2-C3-S4-C5 163°; C3-S4-C5-C6 135°; C2-C3-C8-C9 -82° | 0.050 |
| 4 | C1-C2-C3-S4 127°; C2-C3-S4-C5 -57°; C3-S4-C5-C6 142°; C2-C3-C8-C9 -155° | 0.059 |

C=C[C@H](S/C=C/Br)c1ccncc1

| conformer | shape | ΔE (eV) |
| --- | --- | --- |
| 1 | C1-C2-C3-S4 -113°; C2-C3-S4-C5 62°; C3-S4-C5-C6 133°; C2-C3-C8-C9 -121° | 0.000 |
| 2 | C1-C2-C3-S4 125°; C2-C3-S4-C5 173°; C3-S4-C5-C6 -132°; C2-C3-C8-C9 -108° | 0.019 |
| 3 | C1-C2-C3-S4 125°; C2-C3-S4-C5 169°; C3-S4-C5-C6 127°; C2-C3-C8-C9 -109° | 0.022 |
| 4 | C1-C2-C3-S4 -112°; C2-C3-S4-C5 63°; C3-S4-C5-C6 -134°; C2-C3-C8-C9 -119° | 0.023 |
| 5 | C1-C2-C3-S4 -120°; C2-C3-S4-C5 -72°; C3-S4-C5-C6 130°; C2-C3-C8-C9 7° | 0.035 |

C=C[C@H](S/C=C\C#CC)C1CCC1

| conformer | shape | ΔE (eV) |
| --- | --- | --- |
| 1 | C1-C2-C3-S4 -120°; C2-C3-S4-C5 62°; C3-S4-C5-C6 178°; C2-C3-C10-C11 -171° | 0.000 |
| 2 | C1-C2-C3-S4 -118°; C2-C3-S4-C5 64°; C3-S4-C5-C6 178°; C2-C3-C10-C11 -68° | 0.039 |
| 3 | C1-C2-C3-S4 -119°; C2-C3-S4-C5 63°; C3-S4-C5-C6 178°; C2-C3-C10-C11 55° | 0.046 |
| 4 | C1-C2-C3-S4 -117°; C2-C3-S4-C5 66°; C3-S4-C5-C6 179°; C2-C3-C10-C11 177° | 0.060 |
| 5 | C1-C2-C3-S4 -120°; C2-C3-S4-C5 61°; C3-S4-C5-C6 175°; C2-C3-C10-C11 48° | 0.075 |

C=C[C@H](S/C=C\C#CC)P(C)C

| conformer | shape | ΔE (eV) |
| --- | --- | --- |
| 1 | C1-C2-C3-S4 -122°; C2-C3-S4-C5 66°; C3-S4-C5-C6 175°; C2-C3-P10-C11 -68° | 0.000 |
| 2 | C1-C2-C3-S4 11°; C2-C3-S4-C5 68°; C3-S4-C5-C6 178°; C2-C3-P10-C11 -178° | 0.027 |
| 3 | C1-C2-C3-S4 -120°; C2-C3-S4-C5 65°; C3-S4-C5-C6 179°; C2-C3-P10-C11 178° | 0.037 |
| 4 | C1-C2-C3-S4 15°; C2-C3-S4-C5 69°; C3-S4-C5-C6 172°; C2-C3-P10-C11 -58° | 0.068 |
| 5 | C1-C2-C3-S4 24°; C2-C3-S4-C5 169°; C3-S4-C5-C6 -180°; C2-C3-P10-C11 55° | 0.079 |

C=C[C@H](S/C=C/C#CC)c1ccc(C)cc1

| conformer | shape | ΔE (eV) |
| --- | --- | --- |
| 1 | C1-C2-C3-S4 -114°; C2-C3-S4-C5 61°; C3-S4-C5-C6 149°; C2-C3-C10-C11 -118° | 0.000 |
| 2 | C1-C2-C3-S4 125°; C2-C3-S4-C5 172°; C3-S4-C5-C6 -148°; C2-C3-C10-C11 -109° | 0.015 |
| 3 | C1-C2-C3-S4 -110°; C2-C3-S4-C5 -173°; C3-S4-C5-C6 -146°; C2-C3-C10-C11 -117° | 0.019 |
| 4 | C1-C2-C3-S4 -111°; C2-C3-S4-C5 -172°; C3-S4-C5-C6 -146°; C2-C3-C10-C11 63° | 0.020 |
| 5 | C1-C2-C3-S4 -111°; C2-C3-S4-C5 -174°; C3-S4-C5-C6 -146°; C2-C3-C10-C11 -119° | 0.020 |